# Isomers (computed, gas phase, 298.15 K)

## C8H14N4O2S2 (±1.1 kJ/mol)

isomer,enthalpy above the lowest of these (kJ/mol)
C[C@@H](S)C[C@](C)(/C=N/O)COc1nnsn1,0.0
C[C@@H](S)C[C@@](C)(/C=N/O)COc1nnsn1,2.3
C[C@@H](S)C[C@](C)(/C=N\O)COc1nnsn1,8.0
C[C@@H](S)C[C@@](C)(/C=N\O)COc1nnsn1,9.5

## C10H18O2 (±0.9 kJ/mol)

isomer,enthalpy above the lowest of these (kJ/mol)
CCO[C@@H]1CCC[C@H]2CCO[C@H]21,0.0
CCO[C@@H]1CCC[C@@H]2CCO[C@H]21,3.1
CCO[C@@H]1CCC[C@@H]2CCO[C@@H]21,4.5
CCO[C@@H]1CCC[C@H]2CCO[C@@H]21,5.3

## C12H13ClO2 (±3 kJ/mol)

isomer,enthalpy above the lowest of these (kJ/mol)
C=CCCC(=O)OCc1ccc(Cl)cc1,0.0
O=C(/C=C/CCO)Cc1ccc(Cl)cc1,36.0
O=CC[C@@H](Cc1ccc(Cl)cc1)[C@@H]1CO1,103.7

## C11H9F3N2 (±1.1 kJ/mol)

isomer,enthalpy above the lowest of these (kJ/mol)
N#CCC/N=C/c1ccc(C(F)(F)F)cc1,0.0
N#CCC/N=C\c1ccc(C(F)(F)F)cc1,23.4

## C9H14O3 (±0.9 kJ/mol)

isomer,enthalpy above the lowest of these (kJ/mol)
CC[C@@H]1CC[C@@H](CC(=O)O)C1=O,0.0
CC[C@@H]1CC[C@H](CC(=O)O)C1=O,4.0

## C7H17NSi (±0.8 kJ/mol)

isomer,enthalpy above the lowest of these (kJ/mol)
CC/C(=N\C)[Si](C)(C)C,0.0
CC/C(=N/C)[Si](C)(C)C,0.4